# Enthalpies of homolysis (calculated, isolated molecules, 298.15 K, machine-learned potential, ±2 kJ/mol)

## COS(=O)(=O)OCc1ccc(F)cc1

{"bond": "C-O", "radicals_formed": "COS([O])(=O)=O + [CH2]c1ccc(F)cc1", "enthalpy_of_homolysis_kj_per_mol": 324}
{"bond": "O-S", "radicals_formed": "C[O] (methoxy radical) + O=[S](=O)OCc1ccc(F)cc1", "enthalpy_of_homolysis_kj_per_mol": 355}
{"bond": "O-S", "radicals_formed": "CO[S](=O)=O + [O]Cc1ccc(F)cc1", "enthalpy_of_homolysis_kj_per_mol": 359}
{"bond": "C-O", "radicals_formed": "[CH3] (methyl radical) + [O]S(=O)(=O)OCc1ccc(F)cc1", "enthalpy_of_homolysis_kj_per_mol": 371}
{"bond": "C-H", "radicals_formed": "COS(=O)(=O)O[CH]c1ccc(F)cc1 + [H] (hydrogen atom)", "enthalpy_of_homolysis_kj_per_mol": 380}
{"bond": "C-H", "radicals_formed": "[CH2]OS(=O)(=O)OCc1ccc(F)cc1 + [H] (hydrogen atom)", "enthalpy_of_homolysis_kj_per_mol": 425}
{"bond": "C-C", "radicals_formed": "[CH2]OS(=O)(=O)OC + Fc1cc[c]cc1", "enthalpy_of_homolysis_kj_per_mol": 441}
{"bond": "C-H", "radicals_formed": "COS(=O)(=O)OCc1[c]cc(F)cc1 + [H] (hydrogen atom)", "enthalpy_of_homolysis_kj_per_mol": 474}
{"bond": "C-H", "radicals_formed": "COS(=O)(=O)OCc1c[c]c(F)cc1 + [H] (hydrogen atom)", "enthalpy_of_homolysis_kj_per_mol": 484}
{"bond": "C-F", "radicals_formed": "COS(=O)(=O)OCc1cc[c]cc1 + [F] (fluorine atom)", "enthalpy_of_homolysis_kj_per_mol": 530}

## COS(=O)(=O)OCc1ccc(N)cc1

{"bond": "C-O", "radicals_formed": "COS([O])(=O)=O + [CH2]c1ccc(N)cc1", "enthalpy_of_homolysis_kj_per_mol": 325}
{"bond": "O-S", "radicals_formed": "C[O] (methoxy radical) + Nc1ccc(CO[S](=O)=O)cc1", "enthalpy_of_homolysis_kj_per_mol": 355}
{"bond": "O-S", "radicals_formed": "CO[S](=O)=O + Nc1ccc(C[O])cc1", "enthalpy_of_homolysis_kj_per_mol": 363}
{"bond": "C-O", "radicals_formed": "[CH3] (methyl radical) + Nc1ccc(COS([O])(=O)=O)cc1", "enthalpy_of_homolysis_kj_per_mol": 371}
{"bond": "C-H", "radicals_formed": "COS(=O)(=O)O[CH]c1ccc(N)cc1 + [H] (hydrogen atom)", "enthalpy_of_homolysis_kj_per_mol": 380}
{"bond": "N-H", "radicals_formed": "COS(=O)(=O)OCc1ccc([NH])cc1 + [H] (hydrogen atom)", "enthalpy_of_homolysis_kj_per_mol": 386}
{"bond": "C-H", "radicals_formed": "[CH2]OS(=O)(=O)OCc1ccc(N)cc1 + [H] (hydrogen atom)", "enthalpy_of_homolysis_kj_per_mol": 426}
{"bond": "C-N", "radicals_formed": "COS(=O)(=O)OCc1cc[c]cc1 + [NH2] (amino radical)", "enthalpy_of_homolysis_kj_per_mol": 441}
{"bond": "C-C", "radicals_formed": "[CH2]OS(=O)(=O)OC + Nc1cc[c]cc1", "enthalpy_of_homolysis_kj_per_mol": 446}
{"bond": "C-H", "radicals_formed": "COS(=O)(=O)OCc1[c]cc(N)cc1 + [H] (hydrogen atom)", "enthalpy_of_homolysis_kj_per_mol": 473}
{"bond": "C-H", "radicals_formed": "COS(=O)(=O)OCc1c[c]c(N)cc1 + [H] (hydrogen atom)", "enthalpy_of_homolysis_kj_per_mol": 475}

## COS(=O)(=O)OCc1ccccc1

{"bond": "C-O", "radicals_formed": "COS([O])(=O)=O + [CH2]c1ccccc1 (benzyl radical)", "enthalpy_of_homolysis_kj_per_mol": 324}
{"bond": "O-S", "radicals_formed": "C[O] (methoxy radical) + O=[S](=O)OCc1ccccc1", "enthalpy_of_homolysis_kj_per_mol": 355}
{"bond": "O-S", "radicals_formed": "CO[S](=O)=O + [O]Cc1ccccc1", "enthalpy_of_homolysis_kj_per_mol": 359}
{"bond": "C-O", "radicals_formed": "[CH3] (methyl radical) + [O]S(=O)(=O)OCc1ccccc1", "enthalpy_of_homolysis_kj_per_mol": 371}
{"bond": "C-H", "radicals_formed": "COS(=O)(=O)O[CH]c1ccccc1 + [H] (hydrogen atom)", "enthalpy_of_homolysis_kj_per_mol": 379}
{"bond": "C-H", "radicals_formed": "[CH2]OS(=O)(=O)OCc1ccccc1 + [H] (hydrogen atom)", "enthalpy_of_homolysis_kj_per_mol": 426}
{"bond": "C-C", "radicals_formed": "[CH2]OS(=O)(=O)OC + [c]1ccccc1 (phenyl radical)", "enthalpy_of_homolysis_kj_per_mol": 438}
{"bond": "C-H", "radicals_formed": "COS(=O)(=O)OCc1cc[c]cc1 + [H] (hydrogen atom)", "enthalpy_of_homolysis_kj_per_mol": 473}
{"bond": "C-H", "radicals_formed": "COS(=O)(=O)OCc1c[c]ccc1 + [H] (hydrogen atom)", "enthalpy_of_homolysis_kj_per_mol": 473}
{"bond": "C-H", "radicals_formed": "COS(=O)(=O)OCc1[c]cccc1 + [H] (hydrogen atom)", "enthalpy_of_homolysis_kj_per_mol": 476}

## COS(=O)(=O)OCc1ccco1

{"bond": "C-O", "radicals_formed": "COS([O])(=O)=O + [CH2]c1ccco1", "enthalpy_of_homolysis_kj_per_mol": 304}
{"bond": "O-S", "radicals_formed": "C[O] (methoxy radical) + O=[S](=O)OCc1ccco1", "enthalpy_of_homolysis_kj_per_mol": 356}
{"bond": "O-S", "radicals_formed": "CO[S](=O)=O + [O]Cc1ccco1", "enthalpy_of_homolysis_kj_per_mol": 358}
{"bond": "C-O", "radicals_formed": "[CH3] (methyl radical) + [O]S(=O)(=O)OCc1ccco1", "enthalpy_of_homolysis_kj_per_mol": 369}
{"bond": "C-H", "radicals_formed": "COS(=O)(=O)O[CH]c1ccco1 + [H] (hydrogen atom)", "enthalpy_of_homolysis_kj_per_mol": 374}
{"bond": "C-H", "radicals_formed": "[CH2]OS(=O)(=O)OCc1ccco1 + [H] (hydrogen atom)", "enthalpy_of_homolysis_kj_per_mol": 424}
{"bond": "C-C", "radicals_formed": "[CH2]OS(=O)(=O)OC + [c]1ccco1", "enthalpy_of_homolysis_kj_per_mol": 470}
{"bond": "C-H", "radicals_formed": "COS(=O)(=O)OCc1cc[c]o1 + [H] (hydrogen atom)", "enthalpy_of_homolysis_kj_per_mol": 499}
{"bond": "C-H", "radicals_formed": "COS(=O)(=O)OCc1c[c]co1 + [H] (hydrogen atom)", "enthalpy_of_homolysis_kj_per_mol": 501}
{"bond": "C-H", "radicals_formed": "COS(=O)(=O)OCc1[c]cco1 + [H] (hydrogen atom)", "enthalpy_of_homolysis_kj_per_mol": 503}